Bond dissociation enthalpy by substituent (calculated, gas phase, 298.15 K, ±3 kJ/mol):

substituent: molecule, product, bond dissociation enthalpy (kJ/mol)
ethynyl: C#CCNS(=O)(=O)c1cccc(CN)c1, C#CCNS(=O)(=O)c1cc[c]c(CN)c1 + [H], 471.6
methoxycarbonyl: COC(=O)CNS(=O)(=O)c1cccc(CN)c1, COC(=O)CNS(=O)(=O)c1cc[c]c(CN)c1 + [H], 468.9
dimethylamino: CN(C)CNS(=O)(=O)c1cccc(CN)c1, CN(C)CNS(=O)(=O)c1cc[c]c(CN)c1 + [H], 476.9
aminomethyl: NCCNS(=O)(=O)c1cccc(CN)c1, NCCNS(=O)(=O)c1cc[c]c(CN)c1 + [H], 476.1
acetamido: CC(=O)NCNS(=O)(=O)c1cccc(CN)c1, CC(=O)NCNS(=O)(=O)c1cc[c]c(CN)c1 + [H], 471.9
cyano: N#CCNS(=O)(=O)c1cccc(CN)c1, N#CCNS(=O)(=O)c1cc[c]c(CN)c1 + [H], 472.9
acetoxy: CC(=O)OCNS(=O)(=O)c1cccc(CN)c1, CC(=O)OCNS(=O)(=O)c1cc[c]c(CN)c1 + [H], 472.1
methylsulfonyl: CS(=O)(=O)CNS(=O)(=O)c1cccc(CN)c1, CS(=O)(=O)CNS(=O)(=O)c1cc[c]c(CN)c1 + [H], 473.0